Vibrations, calculated (gas phase, harmonic)

**COC(=O)[C@@H](NCN)C(=O)O, C5H10N2O4**

Harmonic vibrations (cm^-1): 51, 60, 68, 98, 111, 146, 148, 216, 248, 314, 335, 359, 378, 398, 553, 591, 683, 712, 791, 806, 820, 907, 928, 954, 987, 1034, 1090, 1143, 1176, 1184, 1207, 1218, 1233, 1264, 1304, 1366, 1400, 1422, 1434, 1480, 1498, 1505, 1509, 1523, 1672, 1792, 1850, 3023, 3071, 3076, 3086, 3157, 3190, 3467, 3521, 3524, 3612
Zero-point energy: 447 kJ/mol
Entropy at 298.15 K (vibrations below 60 cm^-1 counted as 60): 459.8 J/(mol K)
Rotational constants (GHz): 1.282, 0.841, 0.562

**C=C/C=C/C=C/CC#N, C8H9N**

Harmonic vibrations (cm^-1): 70, 70, 94, 147, 172, 239, 283, 330, 348, 360, 469, 523, 651, 682, 783, 881, 887, 924, 957, 960, 964, 1003, 1038, 1041, 1164, 1192, 1239, 1248, 1311, 1325, 1330, 1339, 1372, 1458, 1473, 1633, 1684, 1703, 2302, 3046, 3081, 3144, 3146, 3150, 3156, 3160, 3164, 3247
Zero-point energy: 382 kJ/mol
Entropy at 298.15 K (vibrations below 60 cm^-1 counted as 60): 408.5 J/(mol K)
Rotational constants (GHz): 4.774, 0.551, 0.495

**C=C/C=C/C=C\CC#N, C8H9N**

Harmonic vibrations (cm^-1): 20, 73, 106, 138, 194, 233, 242, 353, 406, 423, 460, 554, 621, 658, 761, 880, 923, 926, 944, 960, 969, 999, 1009, 1033, 1134, 1194, 1233, 1266, 1296, 1318, 1320, 1344, 1427, 1465, 1474, 1627, 1679, 1694, 2298, 3059, 3125, 3143, 3150, 3156, 3160, 3166, 3187, 3248
Zero-point energy: 383 kJ/mol
Entropy at 298.15 K (vibrations below 60 cm^-1 counted as 60): 407.1 J/(mol K)
Rotational constants (GHz): 4.979, 0.531, 0.502